Relaxed molecules, computed positions (bohr). Atoms in the order of the SMILES, hydrogens last

atom x y z
C1 -1.936 -0.214 -3.903
S2 1.440 -0.077 -3.495
C3 1.661 -1.557 -0.421
N4 0.598 -0.080 1.607
C5 1.899 2.196 2.375
C6 -1.669 -0.740 2.605
O7 -2.924 -2.553 1.963
H8 -2.595 -2.157 -3.843
H9 -2.345 0.602 -5.744
H10 -2.896 0.882 -2.452
H11 3.671 -1.853 -0.086
H12 0.686 -3.364 -0.453
H13 0.808 3.132 3.843
H14 3.766 1.747 3.120
H15 2.110 3.476 0.776
H16 -2.272 0.560 4.111

Bonds of each atom but hydrogen, with their lengths:
C1: S2 3.403, H8 2.053, H9 2.055, H10 2.056
S2: C1 3.403, C3 3.419
C3: S2 3.419, N4 2.725, H11 2.059, H12 2.054
N4: C3 2.725, C5 2.732, C6 2.563
C5: N4 2.732, H13 2.055, H14 2.060, H15 2.059
C6: N4 2.563, O7 2.297, H16 2.079
O7: C6 2.297

Double bond: C6=O7

SMILES: CSCN(C)C=O

atom x y z
C1 4.478 0.883 -2.831
S2 2.421 -0.364 -5.246
C3 -0.382 1.555 -4.810
C4 -1.873 0.661 -2.578
S5 -4.284 -1.240 -2.717
O6 -0.858 1.627 -0.457
C7 -1.765 0.754 1.900
S8 -0.148 -2.192 2.656
C9 -1.905 -2.670 5.523
O10 2.452 -1.449 3.379
H11 4.627 2.927 -3.010
H12 3.862 0.370 -0.943
H13 6.319 0.044 -3.189
H14 0.173 3.524 -4.568
H15 -1.499 1.333 -6.514
H16 -3.802 0.472 1.870
H17 -1.154 2.132 3.298
H18 -1.733 -1.006 6.722
H19 -1.059 -4.291 6.453
H20 -3.870 -3.069 5.061

Bonds of each atom but hydrogen, with their lengths:
C1: S2 3.409, H11 2.057, H12 2.051, H13 2.055
S2: C1 3.409, C3 3.425
C3: S2 3.425, C4 2.829, H14 2.060, H15 2.050
C4: C3 2.829, S5 3.073, O6 2.542
S5: C4 3.073
O6: C4 2.542, C7 2.672
C7: O6 2.672, S8 3.445, H16 2.057, H17 2.056
S8: C7 3.445, C9 3.396, O10 2.799
C9: S8 3.396, H18 2.058, H19 2.051, H20 2.058
O10: S8 2.799

Double bonds: C4=S5, S8=O10

SMILES: CSCC(=S)OC[S@](C)=O

atom x y z
C1 -0.272 3.446 -2.024
C2 1.106 2.132 -0.380
C3 0.013 0.668 1.779
C4 0.440 -2.191 1.484
C5 -0.807 -3.204 -0.835
F6 -3.306 -2.756 -0.757
S7 0.433 -4.622 -3.204
H8 0.590 4.448 -3.578
H9 -2.308 3.547 -1.847
H10 3.140 2.041 -0.615
H11 0.899 1.245 3.549
H12 -2.004 1.053 1.936
H13 -0.368 -3.175 3.109
H14 2.443 -2.630 1.383

Bonds of each atom but hydrogen, with their lengths:
C1: C2 2.516, H8 2.040, H9 2.046
C2: C1 2.516, C3 2.828, H10 2.050
C3: C2 2.828, C4 2.906, H11 2.062, H12 2.059
C4: C3 2.906, C5 2.821, H13 2.064, H14 2.053
C5: C4 2.821, F6 2.540, S7 3.027
F6: C5 2.540
S7: C5 3.027

Double bonds: C1=C2, C5=S7

SMILES: C=CCCC(F)=S

atom x y z
C1 1.286 1.523 5.290
S2 -1.922 2.416 5.100
O3 -2.196 4.870 6.215
O4 -3.425 0.347 5.995
C5 -2.479 2.764 1.783
C6 -1.829 0.456 0.276
C7 -3.308 -1.724 0.439
C8 -2.622 -3.871 -0.901
C9 -0.472 -3.864 -2.413
C10 0.997 -1.693 -2.610
C11 3.247 -1.665 -4.283
C12 3.645 0.367 -6.126
O13 5.067 0.279 -3.835
C14 0.311 0.456 -1.252
H15 1.554 -0.263 4.316
H16 1.678 1.319 7.297
H17 2.454 3.005 4.481
H18 -1.403 4.411 1.184
H19 -4.487 3.223 1.709
H20 -4.949 -1.742 1.655
H21 -3.759 -5.562 -0.754
H22 0.066 -5.551 -3.439
H23 4.064 -3.496 -4.696
H24 4.720 0.002 -7.828
H25 2.259 1.870 -6.222
H26 1.495 2.122 -1.375

Bonds of each atom but hydrogen, with their lengths:
C1: S2 3.335, H15 2.052, H16 2.055, H17 2.053
S2: C1 3.335, O3 2.709, O4 2.709, C5 3.381
O3: S2 2.709
O4: S2 2.709
C5: S2 3.381, C6 2.832, H18 2.056, H19 2.061
C6: C5 2.832, C7 2.639, C14 2.630
C7: C6 2.639, C8 2.622, H20 2.043
C8: C7 2.622, C9 2.628, H21 2.043
C9: C8 2.628, C10 2.629, H22 2.046
C10: C9 2.629, C11 2.804, C14 2.633
C11: C10 2.804, C12 2.772, O13 2.700, H23 2.047
C12: C11 2.772, O13 2.698, H24 2.046, H25 2.047
O13: C11 2.700, C12 2.698
C14: C6 2.630, C10 2.633, H26 2.048

Double bonds: S2=O3, S2=O4
Aromatic bonds: C6:C7, C6:C14, C7:C8, C8:C9, C9:C10, C10:C14

SMILES: CS(=O)(=O)Cc1cccc([C@H]2CO2)c1

atom x y z
C1 -3.769 -1.883 -2.823
S2 -2.768 0.402 -5.136
C3 0.494 -0.528 -5.405
C4 2.142 -0.105 -3.083
O5 3.976 -1.454 -2.693
N6 1.501 1.857 -1.592
C7 2.879 2.373 0.712
C8 2.117 0.612 2.851
C9 -0.615 0.919 3.624
C10 -1.550 -0.788 5.699
O11 -1.985 2.463 2.623
H12 -2.717 -1.660 -1.070
H13 -5.759 -1.534 -2.448
H14 -3.537 -3.791 -3.552
H15 1.282 0.579 -6.954
H16 0.644 -2.515 -5.912
H17 -0.209 2.654 -1.847
H18 2.522 4.326 1.236
H19 4.881 2.140 0.319
H20 3.299 0.931 4.514
H21 2.438 -1.349 2.290
H22 -3.549 -0.464 6.029
H23 -0.491 -0.426 7.429
H24 -1.223 -2.758 5.195

Bonds of each atom but hydrogen, with their lengths:
C1: S2 3.402, H12 2.057, H13 2.055, H14 2.056
S2: C1 3.402, C3 3.403
C3: S2 3.403, C4 2.879, H15 2.061, H16 2.056
C4: C3 2.879, O5 2.310, N6 2.546
O5: C4 2.310
N6: C4 2.546, C7 2.734, H17 1.904
C7: N6 2.734, C8 2.874, H18 2.053, H19 2.053
C8: C7 2.874, C9 2.856, H20 2.065, H21 2.065
C9: C8 2.856, C10 2.845, O11 2.294
C10: C9 2.845, H22 2.052, H23 2.060, H24 2.060
O11: C9 2.294

Double bonds: C4=O5, C9=O11

SMILES: CSCC(=O)NCCC(C)=O

atom x y z
C1 8.908 4.186 2.070
C2 8.088 3.015 -0.001
C3 6.264 4.152 -1.849
C4 3.923 2.588 -2.101
C5 2.190 1.861 -0.187
C6 0.436 0.455 -1.435
C7 -1.845 -0.869 -0.637
C8 -2.604 -0.796 1.892
C9 -4.768 -2.051 2.661
C10 -6.240 -3.409 0.940
C11 -8.585 -4.756 1.800
C12 -5.471 -3.471 -1.575
C13 -3.300 -2.221 -2.366
O14 1.049 0.327 -3.901
N15 3.270 1.685 -4.311
H16 10.229 3.292 3.344
H17 8.287 6.079 2.534
H18 8.736 1.118 -0.419
H19 5.761 6.056 -1.241
H20 7.122 4.289 -3.719
H21 2.274 2.308 1.792
H22 -1.495 0.244 3.259
H23 -5.329 -1.977 4.626
H24 -9.483 -5.750 0.243
H25 -9.950 -3.427 2.583
H26 -8.148 -6.129 3.273
H27 -6.580 -4.512 -2.940
H28 -2.731 -2.291 -4.326

Bonds of each atom but hydrogen, with their lengths:
C1: C2 2.516, H16 2.041, H17 2.046
C2: C1 2.516, C3 2.835, H18 2.048
C3: C2 2.835, C4 2.827, H19 2.061, H20 2.062
C4: C3 2.827, C5 2.682, N15 2.475
C5: C4 2.682, C6 2.571, H21 2.031
C6: C5 2.571, C7 2.755, O14 2.544
C7: C6 2.755, C8 2.641, C13 2.633
C8: C7 2.641, C9 2.617, H22 2.045
C9: C8 2.617, C10 2.641, H23 2.045
C10: C9 2.641, C11 2.838, C12 2.631
C11: C10 2.838, H24 2.054, H25 2.060, H26 2.061
C12: C10 2.631, C13 2.627, H27 2.044
C13: C7 2.633, C12 2.627, H28 2.042
O14: C6 2.544, N15 2.635
N15: C4 2.475, O14 2.635

Double bond: C1=C2
Aromatic bonds: C4:C5, C4:N15, C5:C6, C6:O14, C7:C8, C7:C13, C8:C9, C9:C10, C10:C12, C12:C13, O14:N15

SMILES: C=CCc1cc(-c2ccc(C)cc2)on1

atom x y z
C1 -3.814 2.980 4.110
C2 -1.418 1.986 3.177
C3 0.571 1.158 2.413
C4 2.915 0.170 1.531
C5 3.359 -0.416 -0.900
C6 1.469 -0.185 -2.976
Si7 -0.114 -3.307 -3.573
H8 -5.296 2.747 2.702
H9 -4.393 1.993 5.819
H10 -3.653 4.984 4.549
H11 4.390 -0.113 2.918
H12 5.195 -1.182 -1.380
H13 2.371 0.442 -4.722
H14 0.012 1.188 -2.476
H15 -1.485 -4.114 -1.284
H16 -1.911 -3.096 -5.699
H17 1.803 -5.233 -4.207

Bonds of each atom but hydrogen, with their lengths:
C1: C2 2.757, H8 2.057, H9 2.057, H10 2.058
C2: C1 2.757, C3 2.286
C3: C2 2.286, C4 2.692
C4: C3 2.692, C5 2.540, H11 2.044
C5: C4 2.540, C6 2.817, H12 2.046
C6: C5 2.817, Si7 3.551, H13 2.063, H14 2.063
Si7: C6 3.551, H15 2.788, H16 2.792, H17 2.790

Double bond: C4=C5
Triple bond: C2#C3

C4=C5 Z: C3 and C6 on the same side

SMILES: CC#C/C=C\C[SiH3]

atom x y z
N1 -7.111 3.035 0.767
C2 -4.830 1.717 0.690
C3 -3.788 0.963 -1.612
C4 -1.574 -0.443 -1.676
C5 -0.341 -1.137 0.545
C6 2.111 -2.558 0.525
N7 2.635 -4.013 -1.770
C8 4.751 -2.713 -2.465
O9 6.152 -2.855 -4.250
C10 4.593 -1.048 -0.082
C11 4.437 1.746 -0.550
Cl12 4.209 3.433 2.373
C13 -1.405 -0.399 2.839
C14 -3.613 1.006 2.923
H15 -7.494 4.035 -0.804
H16 -7.360 4.081 2.336
H17 -4.724 1.473 -3.358
H18 -0.798 -1.007 -3.483
H19 2.291 -3.678 2.243
H20 1.725 -5.470 -2.587
H21 6.116 -1.477 1.234
H22 6.130 2.412 -1.498
H23 2.781 2.253 -1.652
H24 -0.481 -0.916 4.589
H25 -4.409 1.556 4.724

Bonds of each atom but hydrogen, with their lengths:
N1: C2 2.636, H15 1.901, H16 1.902
C2: N1 2.636, C3 2.637, C14 2.641
C3: C2 2.637, C4 2.623, H17 2.046
C4: C3 2.623, C5 2.633, H18 2.046
C5: C4 2.633, C6 2.834, C13 2.634
C6: C5 2.834, N7 2.767, C10 2.968, H19 2.059
N7: C6 2.767, C8 2.579, H20 1.902
C8: N7 2.579, O9 2.274, C10 2.911
O9: C8 2.274
C10: C6 2.968, C8 2.911, C11 2.837, H21 2.058
C11: C10 2.837, Cl12 3.383, H22 2.051, H23 2.053
Cl12: C11 3.383
C13: C5 2.634, C14 2.618, H24 2.045
C14: C2 2.641, C13 2.618, H25 2.044

Double bond: C8=O9
Aromatic bonds: C2:C3, C2:C14, C3:C4, C4:C5, C5:C13, C13:C14

SMILES: Nc1ccc([C@H]2NC(=O)[C@H]2CCl)cc1